## Computed conformers of COC(CBr)(OC)c1ccc([N+](=O)[O-])cc1 (isolated molecules, atoms numbered as in the SMILES, hydrogens last, machine-learned potential, ±0.4 kJ/mol)

conformer	shape	ΔE (kJ/mol)
1	C1-O2-C3-C4 -178°; O2-C3-C4-Br5 176°; O2-C3-O6-C7 -63°; O2-C3-C8-C9 43°; C10-C11-N12-O13 -178°	0.0
2	C1-O2-C3-C4 -58°; O2-C3-C4-Br5 -176°; O2-C3-O6-C7 53°; O2-C3-C8-C9 32°; C10-C11-N12-O13 -178°	9.7
3	C1-O2-C3-C4 -180°; O2-C3-C4-Br5 45°; O2-C3-O6-C7 -58°; O2-C3-C8-C9 39°; C10-C11-N12-O13 -1°	13.7
4	C1-O2-C3-C4 45°; O2-C3-C4-Br5 55°; O2-C3-O6-C7 55°; O2-C3-C8-C9 177°; C10-C11-N12-O13 178°	23.5